**Enthalpies of isomers (calculated, isolated molecules, 298.15 K)**

C12H20O2 (±1 kJ/mol)

isomer,ΔH relative to the lowest isomer listed (kJ/mol)
CC[C@@H](C)[C@@]1(C(=O)OC)[C@@H]2CCC[C@@H]21,0
CC[C@@H](C)[C@]1(C(=O)OC)[C@@H]2CCC[C@@H]21,7

C6H8N2O2S (±0.9 kJ/mol)

isomer,ΔH relative to the lowest isomer listed (kJ/mol)
CCOc1scnc1/C=N/O,0
CCOc1scnc1/C=N\O,0

C13H16N4O3S2 (±1.3 kJ/mol)

isomer,ΔH relative to the lowest isomer listed (kJ/mol)
O=[N+]([O-])[C@@H]1CCSC[C@H]1Cc1ccc(OCc2ncn[nH]2)s1,0
O=[N+]([O-])[C@@H]1CCSC[C@@H]1Cc1ccc(OCc2ncn[nH]2)s1,4

C10H11NO2 (±2 kJ/mol)

isomer,ΔH relative to the lowest isomer listed (kJ/mol)
C=CCc1cccnc1CC(=O)O,0
CC(=O)Cc1ncccc1C(C)=O,0
C=C(C)c1cccnc1OC(C)=O,16
CC(=O)Oc1ncccc1C1CC1,54